## Bond strengths, computed (isolated molecules, 298.15 K, some bonds left out, from a machine-learned potential, ±0.03 eV)

### C#CCSC(F)(C(=O)Oc1nnsn1)P(C)C

bond: radicals formed | bond dissociation enthalpy (eV)
- C-H: [C]#CCSC(F)(C(=O)Oc1nnsn1)P(C)C + [H] (hydrogen atom) | 5.808
- C-C: [C]#C + [CH2]SC(F)(C(=O)Oc1nnsn1)P(C)C | 5.074
- C-O: C#CCSC(F)(C([O])=O)P(C)C + [c]1nnsn1 | 4.371
- C-H: C#CCSC(F)(C(=O)Oc1nnsn1)P([CH2])C + [H] (hydrogen atom) | 4.262
- C-F: C#CCS[C](C(=O)Oc1nnsn1)P(C)C + [F] (fluorine atom) | 3.900
- C-H: C#C[CH]SC(F)(C(=O)Oc1nnsn1)P(C)C + [H] (hydrogen atom) | 3.675
- C-C: C#CCS[C](F)P(C)C + O=[C]Oc1nnsn1 | 3.550
- C-P: C#CCSC(F)([P]C)C(=O)Oc1nnsn1 + [CH3] (methyl radical) | 3.278
- C-S: C#CC[S] + CP(C)[C](F)C(=O)Oc1nnsn1 | 2.796
- C-P: C#CCS[C](F)C(=O)Oc1nnsn1 + C[P]C | 2.691
- C-S: C#C[CH2] + CP(C)C(F)([S])C(=O)Oc1nnsn1 | 2.676

### C#CCSC(NC1CCOC1)c1ccccc1

- C-H: [C]#CCSC(NC1CCOC1)c1ccccc1 + [H] (hydrogen atom) | 5.765
- C-C: [C]#C + [CH2]SC(NC1CCOC1)c1ccccc1 | 5.102
- C-H: C#CCSC(NC1CCOC1)c1[c]cccc1 + [H] (hydrogen atom) | 4.908
- C-H: C#CCSC(NC1CCOC1)c1cc[c]cc1 + [H] (hydrogen atom) | 4.896
- C-H: C#CCSC(NC1CCOC1)c1c[c]ccc1 + [H] (hydrogen atom) | 4.879
- C-H: C#CCSC(NC1[CH]COC1)c1ccccc1 + [H] (hydrogen atom) | 4.255
- N-H: C#CCSC([N]C1CCOC1)c1ccccc1 + [H] (hydrogen atom) | 4.114
- C-H: C#CCSC(NC1[CH]OCC1)c1ccccc1 + [H] (hydrogen atom) | 4.072
- C-H: C#CCSC(NC1C[CH]OC1)c1ccccc1 + [H] (hydrogen atom) | 4.061
- C-C: C#CCS[CH]NC1CCOC1 + [c]1ccccc1 (phenyl radical) | 4.024
- C-H: C#CCSC(N[C]1CCOC1)c1ccccc1 + [H] (hydrogen atom) | 4.005
- C-H: C#C[CH]SC(NC1CCOC1)c1ccccc1 + [H] (hydrogen atom) | 3.639
- C-N: C#CCSC([NH])c1ccccc1 + [CH]1CCOC1 | 3.573
- C-H: C#CCS[C](NC1CCOC1)c1ccccc1 + [H] (hydrogen atom) | 3.479
- C-N: C#CCS[CH]c1ccccc1 + [NH]C1CCOC1 | 2.983
- C-S: C#C[CH2] + [S]C(NC1CCOC1)c1ccccc1 | 2.740
- C-S: C#CC[S] + [CH](NC1CCOC1)c1ccccc1 | 2.490

### C#CC[Si](C)(CC=C)c1ccc(C(=O)O)c(C(C)=O)c1

- C-H: [C]#CC[Si](C)(CC=C)c1ccc(C(=O)O)c(C(C)=O)c1 + [H] (hydrogen atom) | 5.672
- C-C: [C]#C + [CH2][Si](C)(CC=C)c1ccc(C(=O)O)c(C(C)=O)c1 | 5.433
- C-H: C#CC[Si](C)(CC=C)c1c[c]c(C(=O)O)c(C(C)=O)c1 + [H] (hydrogen atom) | 4.912
- C-H: [CH]=CC[Si](C)(CC#C)c1ccc(C(=O)O)c(C(C)=O)c1 + [H] (hydrogen atom) | 4.850
- C-H: C#CC[Si](C)(CC=C)c1[c]c(C(C)=O)c(C(=O)O)cc1 + [H] (hydrogen atom) | 4.837
- C-H: C#CC[Si](C)(CC=C)c1[c]cc(C(=O)O)c(C(C)=O)c1 + [H] (hydrogen atom) | 4.836
- O-H: C#CC[Si](C)(CC=C)c1ccc(C([O])=O)c(C(C)=O)c1 + [H] (hydrogen atom) | 4.770
- C-O: C#CC[Si](C)(CC=C)c1ccc([C]=O)c(C(C)=O)c1 + [OH] (hydroxyl radical) | 4.751
- C-H: C#CC[Si](C)(C[C]=C)c1ccc(C(=O)O)c(C(C)=O)c1 + [H] (hydrogen atom) | 4.675
- C-Si: C#CC[Si](C)CC=C + CC(=O)c1c[c]ccc1C(=O)O | 4.500
- C-H: C#CC[Si]([CH2])(CC=C)c1ccc(C(=O)O)c(C(C)=O)c1 + [H] (hydrogen atom) | 4.399
- C-C: C#CC[Si](C)(CC=C)c1cc[c]c(C(C)=O)c1 + O=[C]O | 4.356
- C-C: C#CC[Si]([CH2])(C)c1ccc(C(=O)O)c(C(C)=O)c1 + [CH]=C (vinyl radical) | 4.334
- C-H: C#CC[Si](C)(CC=C)c1ccc(C(=O)O)c(C([CH2])=O)c1 + [H] (hydrogen atom) | 4.192
- C-C: C#CC[Si](C)(CC=C)c1c[c]c(C(=O)O)cc1 + C[C]=O (acetyl radical) | 4.058
- C-Si: C#CC[Si](CC=C)c1ccc(C(=O)O)c(C(C)=O)c1 + [CH3] (methyl radical) | 4.012
- C-H: C#C[CH][Si](C)(CC=C)c1ccc(C(=O)O)c(C(C)=O)c1 + [H] (hydrogen atom) | 3.828
- C-H: C#CC[Si](C)([CH]C=C)c1ccc(C(=O)O)c(C(C)=O)c1 + [H] (hydrogen atom) | 3.742
- C-C: C#CC[Si](C)(CC=C)c1ccc(C(=O)O)c([C]=O)c1 + [CH3] (methyl radical) | 3.600
- C-Si: C#C[CH2] + C=CC[Si](C)c1ccc(C(=O)O)c(C(C)=O)c1 | 3.471
- C-Si: C#CC[Si](C)c1ccc(C(=O)O)c(C(C)=O)c1 + [CH2]C=C (allyl radical) | 3.317

### C#CC[Si](C)(COCC)c1nnns1

- C-H: [C]#CC[Si](C)(COCC)c1nnns1 + [H] (hydrogen atom) | 5.651
- C-C: [C]#C + [CH2][Si](C)(COCC)c1nnns1 | 5.378
- C-Si: C#CC[Si](C)COCC + [c]1nnns1 | 4.861
- C-H: C#CC[Si](C)(COC[CH2])c1nnns1 + [H] (hydrogen atom) | 4.412
- C-H: C#CC[Si]([CH2])(COCC)c1nnns1 + [H] (hydrogen atom) | 4.393
- C-Si: C#CC[Si](COCC)c1nnns1 + [CH3] (methyl radical) | 4.111
- C-H: C#CC[Si](C)(CO[CH]C)c1nnns1 + [H] (hydrogen atom) | 4.111
- C-H: C#CC[Si](C)([CH]OCC)c1nnns1 + [H] (hydrogen atom) | 3.897
- C-H: C#C[CH][Si](C)(COCC)c1nnns1 + [H] (hydrogen atom) | 3.822
- C-C: C#CC[Si](C)(CO[CH2])c1nnns1 + [CH3] (methyl radical) | 3.800
- C-Si: C#CC[Si](C)c1nnns1 + [CH2]OCC | 3.649
- C-Si: C#C[CH2] + CCOC[Si](C)c1nnns1 | 3.493
- C-O: C#CC[Si]([CH2])(C)c1nnns1 + CC[O] | 3.472
- C-O: C#CC[Si](C)(C[O])c1nnns1 + [CH2]C (ethyl radical) | 3.395